Geometry and vibrations, computed (gas phase, Å, at the energy minimum):

N#Cc1c(CO)ncc2c1NCCC2, C10H11N3O

Vibrational wavenumbers, cm⁻¹: 48, 80, 94, 111, 124, 186, 211, 277, 340, 340, 385, 412, 425, 448, 456, 473, 509, 548, 587, 625, 680, 707, 766, 775, 873, 879, 917, 954, 956, 1007, 1034, 1082, 1107, 1122, 1156, 1212, 1223, 1237, 1270, 1289, 1297, 1311, 1336, 1354, 1366, 1386, 1397, 1428, 1465, 1488, 1493, 1501, 1517, 1523, 1573, 1625, 1652, 2263, 3012, 3015, 3031, 3041, 3054, 3093, 3103, 3112, 3162, 3622, 3684
Zero-point energy: 5.507 eV
Entropy at 298.15 K (vibrations below 60 cm^-1 counted as 60): 458.2 J/(mol K)
Rotational constants (GHz): 1.200, 0.533, 0.375

25
N#Cc1c(CO)ncc2c1NCCC2 C10H11N3O
N -1.774 -2.410 -2.209
C -1.141 -1.525 -1.808
C -0.373 -0.476 -1.222
C 0.204 0.530 -2.002
C 0.035 0.549 -3.503
O 0.710 1.628 -4.087
N 0.915 1.518 -1.479
C 1.077 1.524 -0.145
C 0.571 0.581 0.723
C -0.201 -0.465 0.174
N -0.769 -1.405 0.964
C -0.567 -1.444 2.401
C -0.371 -0.034 2.935
C 0.791 0.634 2.210
H 0.406 -0.394 -3.915
H -1.034 0.602 -3.734
H 1.105 2.116 -3.350
H 1.657 2.349 0.253
H -1.260 -2.161 0.518
H -1.441 -1.909 2.852
H 0.305 -2.056 2.651
H -0.185 -0.077 4.007
H -1.286 0.539 2.774
H 0.907 1.670 2.529
H 1.719 0.116 2.466

N#Cc1c(Cl)c(C#C[N+](=O)[O-])c(C(=O)O)c(Cl)c1/C(=N/O)C(F)F, C12H3Cl2F2N3O5

Vibrational wavenumbers, cm⁻¹: 9, 19, 25, 28, 31, 45, 56, 64, 77, 92, 113, 120, 135, 153, 162, 178, 195, 227, 246, 266, 294, 303, 311, 345, 358, 376, 396, 433, 446, 462, 489, 530, 550, 569, 594, 604, 636, 647, 671, 682, 694, 720, 733, 791, 794, 823, 827, 900, 958, 1003, 1072, 1119, 1139, 1160, 1211, 1263, 1273, 1318, 1361, 1366, 1381, 1399, 1415, 1450, 1480, 1572, 1576, 1616, 1698, 1826, 2286, 2311, 3137, 3747, 3832
Zero-point energy: 3.917 eV
Entropy at 298.15 K (vibrations below 60 cm^-1 counted as 60): 688.8 J/(mol K)
Rotational constants (GHz): 0.343, 0.131, 0.104

27
N#Cc1c(Cl)c(C#C[N+](=O)[O-])c(C(=O)O)c(Cl)c1/C(=N/O)C(F)F C12H3Cl2F2N3O5
N 3.112 1.211 -2.432
C 2.310 0.821 -1.694
C 1.279 0.363 -0.812
C 1.604 -0.299 0.372
Cl 3.239 -0.580 0.775
C 0.584 -0.738 1.224
C 0.884 -1.425 2.433
C 1.086 -2.015 3.462
N 1.309 -2.717 4.649
O 0.325 -3.203 5.189
O 2.465 -2.785 5.041
C -0.752 -0.494 0.884
C -1.835 -0.910 1.837
O -2.321 -0.174 2.646
O -2.161 -2.197 1.672
C -1.065 0.169 -0.297
Cl -2.710 0.451 -0.696
C -0.058 0.595 -1.160
C -0.368 1.293 -2.433
N -0.520 0.556 -3.464
O -0.796 1.311 -4.591
C -0.435 2.804 -2.474
F -1.723 3.213 -2.456
F 0.167 3.296 -1.365
H -2.838 -2.406 2.331
H -0.833 0.650 -5.287
H 0.054 3.210 -3.355

N#Cc1c(Cl)cc(S(N)(=O)=O)c(O)c1Sc1nnsn1, C8H4ClN5O3S3

Vibrational wavenumbers, cm⁻¹: 21, 23, 40, 48, 61, 112, 128, 132, 153, 166, 172, 207, 230, 250, 280, 292, 324, 354, 365, 384, 416, 433, 440, 458, 476, 482, 520, 542, 573, 594, 639, 646, 675, 677, 695, 713, 762, 774, 814, 832, 864, 913, 917, 985, 1030, 1074, 1152, 1160, 1184, 1220, 1263, 1272, 1297, 1364, 1399, 1427, 1463, 1488, 1587, 1592, 1633, 2284, 3219, 3555, 3569, 3679
Zero-point energy: 3.626 eV
Entropy at 298.15 K (vibrations below 60 cm^-1 counted as 60): 591.4 J/(mol K)
Rotational constants (GHz): 0.301, 0.205, 0.137

24
N#Cc1c(Cl)cc(S(N)(=O)=O)c(O)c1Sc1nnsn1 C8H4ClN5O3S3
N 0.996 2.057 4.080
C 0.568 1.410 3.220
C 0.035 0.593 2.171
C -0.286 -0.747 2.430
Cl -0.066 -1.402 4.003
C -0.768 -1.547 1.414
C -0.950 -1.016 0.139
S -1.487 -2.123 -1.123
N -0.109 -2.743 -1.721
O -2.202 -3.185 -0.506
O -2.075 -1.310 -2.153
C -0.693 0.333 -0.134
O -0.899 0.914 -1.320
C -0.172 1.133 0.898
S 0.133 2.846 0.622
C 1.286 2.739 -0.687
N 1.977 1.585 -0.965
N 2.790 1.765 -1.955
S 2.679 3.328 -2.477
N 1.546 3.800 -1.423
H -1.009 -2.582 1.603
H -0.032 -3.740 -1.593
H 0.136 -2.406 -2.639
H -1.399 0.298 -1.884

N#Cc1c(F)cc([C@H](O)CCO)cc1Cc1nnon1, C12H11FN4O3

Vibrational wavenumbers, cm⁻¹: 32, 34, 61, 67, 69, 99, 122, 136, 166, 210, 218, 241, 251, 269, 306, 319, 337, 347, 396, 430, 444, 474, 497, 546, 552, 604, 618, 626, 661, 665, 686, 707, 738, 753, 757, 808, 838, 885, 910, 927, 936, 944, 966, 998, 1030, 1053, 1063, 1080, 1093, 1120, 1146, 1195, 1210, 1225, 1252, 1269, 1310, 1319, 1322, 1325, 1342, 1358, 1374, 1389, 1450, 1451, 1464, 1470, 1477, 1482, 1522, 1525, 1597, 1622, 1669, 2281, 3031, 3044, 3061, 3070, 3074, 3100, 3134, 3197, 3216, 3724, 3783
Zero-point energy: 6.235 eV
Entropy at 298.15 K (vibrations below 60 cm^-1 counted as 60): 565.6 J/(mol K)
Rotational constants (GHz): 0.393, 0.321, 0.204

31
N#Cc1c(F)cc([C@H](O)CCO)cc1Cc1nnon1 C12H11FN4O3
N -3.807 2.820 0.474
C -3.069 2.023 0.072
C -2.152 1.020 -0.373
C -1.829 0.912 -1.724
F -2.413 1.747 -2.584
C -0.919 -0.012 -2.192
C -0.322 -0.891 -1.290
C 0.791 -1.811 -1.747
O 0.962 -2.915 -0.887
C 2.098 -1.014 -1.892
C 2.446 -0.187 -0.667
O 2.457 -1.027 0.490
C -0.678 -0.834 0.053
C -1.557 0.127 0.529
C -1.776 0.255 2.016
C -0.664 1.032 2.639
N 0.680 0.738 2.470
N 1.336 1.588 3.124
O 0.446 2.448 3.726
N -0.819 2.072 3.399
H -0.685 -0.034 -3.248
H 0.522 -2.220 -2.722
H 1.535 -2.611 -0.171
H 2.893 -1.732 -2.099
H 2.028 -0.341 -2.748
H 1.714 0.612 -0.534
H 3.428 0.273 -0.797
H 2.091 -0.527 1.227
H -0.230 -1.534 0.742
H -2.711 0.759 2.250
H -1.799 -0.738 2.465

N#Cc1c(F)oc(CC(F)(F)F)c1C(=O)O, C8H3F4NO3

Vibrational wavenumbers, cm⁻¹: 27, 47, 52, 57, 98, 121, 171, 180, 240, 251, 302, 349, 370, 375, 403, 445, 488, 527, 539, 584, 595, 634, 643, 674, 692, 716, 757, 800, 856, 924, 941, 1060, 1134, 1165, 1200, 1219, 1278, 1301, 1319, 1340, 1397, 1421, 1459, 1477, 1666, 1699, 1800, 2299, 3092, 3162, 3769
Zero-point energy: 2.983 eV
Entropy at 298.15 K (vibrations below 60 cm^-1 counted as 60): 501.5 J/(mol K)
Rotational constants (GHz): 0.810, 0.384, 0.283

19
N#Cc1c(F)oc(CC(F)(F)F)c1C(=O)O C8H3F4NO3
N 0.282 1.126 -4.213
C 0.453 0.786 -3.120
C 0.694 0.357 -1.790
C 1.772 -0.348 -1.372
F 2.808 -0.795 -2.012
O 1.746 -0.611 -0.065
C 0.592 -0.055 0.423
C 0.323 -0.238 1.867
C -0.267 -1.597 2.177
F -0.500 -1.712 3.486
F -1.421 -1.791 1.538
F 0.558 -2.587 1.824
C -0.089 0.549 -0.586
C -1.367 1.260 -0.421
O -1.919 1.435 0.636
O -1.841 1.698 -1.593
H 1.245 -0.142 2.438
H -0.393 0.512 2.191
H -2.674 2.153 -1.410

N#Cc1c(N)cc(SCNC(=O)[C@H]2CCCCN2)cc1C(N)=O, C15H19N5O2S

Vibrational wavenumbers, cm⁻¹: 21, 26, 55, 67, 74, 82, 105, 129, 137, 149, 158, 171, 186, 223, 238, 252, 277, 284, 322, 350, 357, 365, 376, 386, 420, 429, 443, 468, 486, 494, 510, 521, 540, 559, 564, 587, 612, 620, 658, 665, 693, 706, 718, 746, 772, 798, 801, 825, 835, 871, 876, 882, 890, 903, 931, 940, 995, 1005, 1039, 1061, 1077, 1087, 1107, 1123, 1136, 1146, 1162, 1184, 1216, 1224, 1240, 1260, 1270, 1275, 1299, 1312, 1326, 1331, 1349, 1366, 1376, 1389, 1394, 1398, 1402, 1459, 1476, 1479, 1488, 1494, 1495, 1505, 1515, 1552, 1609, 1636, 1652, 1668, 1718, 1757, 2263, 3017, 3030, 3032, 3042, 3047, 3074, 3077, 3093, 3097, 3107, 3149, 3179, 3230, 3507, 3530, 3547, 3568, 3688, 3691
Zero-point energy: 9.272 eV
Entropy at 298.15 K (vibrations below 60 cm^-1 counted as 60): 634.9 J/(mol K)
Rotational constants (GHz): 0.306, 0.225, 0.203

42
N#Cc1c(N)cc(SCNC(=O)[C@H]2CCCCN2)cc1C(N)=O C15H19N5O2S
N 1.066 -3.804 2.481
C 0.534 -2.785 2.327
C -0.307 -1.671 2.014
C -1.553 -1.974 1.434
N -1.900 -3.276 1.153
C -2.392 -0.921 1.051
C -2.014 0.396 1.264
S -3.111 1.673 0.733
C -1.929 2.851 0.004
N -1.128 2.286 -1.040
C 0.207 2.113 -0.934
O 0.873 2.513 0.014
C 0.843 1.437 -2.153
C 2.129 0.702 -1.782
C 1.837 -0.611 -1.066
C 0.886 -1.466 -1.895
C -0.385 -0.682 -2.194
N -0.151 0.614 -2.846
C -0.791 0.690 1.870
C 0.070 -0.337 2.219
C 1.408 -0.034 2.831
N 1.981 1.116 2.404
O 1.908 -0.778 3.654
H -2.882 -3.466 1.067
H -1.374 -3.995 1.624
H -3.326 -1.139 0.549
H -2.564 3.652 -0.373
H -1.262 3.258 0.757
H -1.554 1.843 -1.843
H 1.092 2.266 -2.822
H 2.751 1.354 -1.170
H 2.674 0.496 -2.707
H 1.376 -0.402 -0.097
H 2.765 -1.145 -0.865
H 1.368 -1.753 -2.834
H 0.630 -2.385 -1.365
H -1.062 -1.252 -2.830
H -0.912 -0.491 -1.255
H 0.159 0.461 -3.797
H -0.504 1.711 2.061
H 1.650 1.616 1.591
H 2.897 1.319 2.764